Computed enthalpies of isomers (isolated molecules, 298.15 K)

C15H18O2 (±0.012 eV):

isomer	relative enthalpy (eV)
C=C[C@H](C[C@H](C=C)C(C)=O)Oc1ccccc1	0.046
C=C[C@@H](C[C@H](C=C)C(C)=O)Oc1ccccc1	0.000

C8H15NO2 (±0.02 eV):

isomer	relative enthalpy (eV)
COC[C@@H](C=O)/C=C/N(C)C	2.732
CN(C)/C=C/C(=O)CCCO	1.707
CC(=O)N[C@@H]1CCC[C@H]1CO	0.285
CC(C)(C)C/C(O)=C/C(N)=O	0.000

C14H16F2N2O3S (±0.014 eV):

isomer	relative enthalpy (eV)
CO[C@@H]1[C@@H](NS(=O)(=O)c2cccc(C#N)c2)CC[C@@H]1C(F)F	0.150
CO[C@H]1[C@@H](C(F)F)CC[C@H]1NS(=O)(=O)c1cccc(C#N)c1	0.116
CO[C@@H]1[C@@H](C(F)F)CC[C@H]1NS(=O)(=O)c1cccc(C#N)c1	0.103
CO[C@@H]1[C@H](NS(=O)(=O)c2cccc(C#N)c2)CC[C@H]1C(F)F	0.000

C8H13NO (±0.009 eV):

isomer	relative enthalpy (eV)
CC(C)[C@@H](C#N)C[C@@H]1CO1	0.017
CC(C)[C@@H](C#N)C[C@H]1CO1	0.000